## Calculated geometry and vibrations (gas phase, Å, at the energy minimum)

### CN(C)C[C@H](c1cnn[nH]1)c1ccc(O)c2ccccc12, C16H18N4O

39
CN(C)C[C@H](c1cnn[nH]1)c1ccc(O)c2ccccc12 C16H18N4O
H 0.4342 -1.5716 -1.4710
H 3.0954 4.1072 0.9985
C 2.9335 2.1329 1.7802
C 2.6116 -0.1652 2.6041
H -1.1955 -1.7378 0.3248
N -3.8086 1.3784 -0.2129
H 0.2519 -2.4238 1.7790
H 1.0677 3.8914 -0.4232
C 1.9134 -1.3417 2.6040
C 0.3480 -0.4724 0.9485
C -0.3792 -0.8305 -1.4224
H 0.0422 0.1260 -1.7299
N -1.4428 -1.1679 -2.3678
H -2.4102 -2.6144 -1.1876
H 3.8032 2.2134 2.4142
C -1.9689 0.2136 0.2679
C 1.0603 0.7703 0.9498
N -3.5095 1.6261 1.0326
H 3.8819 -0.7464 3.8944
C 2.2069 0.9183 1.7777
C 2.5369 3.1823 0.9926
C 0.7867 -1.4825 1.7686
C 0.6747 1.8872 0.1620
H -2.6781 -2.7532 -2.9212
H -0.1007 -1.7127 -3.9270
C 1.3918 3.0567 0.1821
H 2.2219 -2.1622 3.2394
C -2.3887 0.9293 1.3638
H -1.9484 0.9961 2.3420
O 3.7118 0.0452 3.3795
H -1.1258 -3.2663 -2.2288
H -0.2144 1.8313 -0.4468
C -0.9387 -1.0296 -3.7271
H -1.7362 -1.2465 -4.4352
C -0.8366 -0.7446 0.0432
H -0.5976 -0.0090 -3.8890
N -2.8832 0.5270 -0.6753
C -1.9336 -2.5235 -2.1615
H -2.8780 0.1691 -1.6224

Frequencies (harmonic, cm-1): 33, 44, 47, 66, 92, 109, 137, 151, 178, 198, 216, 244, 258, 268, 286, 302, 348, 354, 389, 406, 436, 458, 474, 484, 490, 537, 556, 592, 629, 643, 659, 698, 715, 746, 780, 797, 800, 823, 826, 831, 852, 880, 884, 929, 982, 982, 1003, 1004, 1031, 1043, 1062, 1066, 1069, 1075, 1086, 1096, 1124, 1135, 1164, 1173, 1180, 1188, 1210, 1215, 1228, 1255, 1271, 1292, 1300, 1303, 1311, 1332, 1353, 1374, 1391, 1407, 1420, 1438, 1442, 1447, 1474, 1477, 1496, 1497, 1508, 1510, 1513, 1520, 1560, 1601, 1637, 1645, 1676, 2945, 2959, 2964, 3032, 3084, 3090, 3097, 3130, 3132, 3165, 3181, 3186, 3200, 3218, 3221, 3275, 3536, 3841
Zero-point energy: 846.2 kJ/mol
Entropy at 298.15 K (vibrations below 60 cm^-1 counted as 60): 571.5 J/(mol K)
Rotational constants (GHz): 0.470, 0.214, 0.195

### CN(C)C[C@H](c1nnsn1)c1cc(Cl)ccc1Sc1cncnc1, C15H15ClN6S2

39
CN(C)C[C@H](c1nnsn1)c1cc(Cl)ccc1Sc1cncnc1 C15H15ClN6S2
H -0.8073 3.0870 -0.6144
N -1.1156 -0.8866 -0.7670
H 1.7189 -0.5967 -1.1157
H 3.5365 1.1790 0.7335
C -1.8662 0.2572 -0.2841
C 0.1648 1.5156 0.4900
H -2.8944 -0.0146 0.0015
N 2.1062 -4.0762 0.3847
S 1.5568 -0.4423 1.8988
C 1.4084 0.9857 0.8598
H -1.0800 -0.2442 -2.7537
C -1.4132 -2.0815 0.0037
H 1.9484 -3.2378 2.2610
C 1.9557 -3.0314 1.1968
C -1.1529 0.8964 0.9160
C 2.1046 -3.8070 -0.9204
H -2.3956 -1.3856 -2.3985
H 2.2184 -4.6497 -1.5884
N 1.9786 -2.6077 -1.4875
H -1.2113 -1.9132 1.0608
H 3.4663 3.1930 -0.7209
Cl 1.2527 4.6469 -1.7472
C 2.5562 2.7214 -0.3823
C -1.3480 -1.1304 -2.1807
C 1.3199 3.2388 -0.7480
N -2.0826 2.0487 2.8966
C 1.8040 -1.7307 0.7217
S -3.1193 3.2546 3.1788
N -2.8124 2.7614 0.8449
C 0.1393 2.6532 -0.3205
H -1.9432 0.9960 -1.0813
H -2.4642 -2.3888 -0.1052
C -2.0284 1.9125 1.5837
C 1.8305 -1.5706 -0.6620
N -3.4824 3.5739 1.5997
H -0.7783 -2.9003 -0.3334
C 2.5882 1.5983 0.4282
H -0.7153 -1.9543 -2.5087
H -0.9437 0.1301 1.6596

Frequencies (harmonic, cm-1): 21, 31, 35, 43, 54, 64, 72, 80, 114, 121, 142, 179, 185, 211, 233, 242, 249, 267, 282, 310, 316, 338, 386, 408, 414, 423, 435, 444, 453, 487, 521, 536, 564, 594, 626, 632, 633, 709, 734, 737, 759, 761, 803, 839, 849, 866, 880, 886, 906, 925, 973, 979, 995, 1001, 1015, 1044, 1064, 1070, 1073, 1091, 1099, 1124, 1132, 1149, 1177, 1180, 1182, 1196, 1204, 1211, 1216, 1265, 1295, 1307, 1315, 1322, 1344, 1357, 1375, 1405, 1422, 1442, 1446, 1450, 1472, 1492, 1493, 1495, 1505, 1507, 1508, 1518, 1588, 1596, 1600, 1627, 2947, 2950, 2955, 3074, 3076, 3090, 3109, 3120, 3123, 3160, 3190, 3194, 3195, 3205, 3218
Zero-point energy: 764.0 kJ/mol
Entropy at 298.15 K (vibrations below 60 cm^-1 counted as 60): 655.1 J/(mol K)
Rotational constants (GHz): 0.259, 0.143, 0.117

### CN(C)C[C@]1(CCO)CCN[C@@H]1B(O)O, C9H21BN2O3

36
CN(C)C[C@]1(CCO)CCN[C@@H]1B(O)O C9H21BN2O3
B 0.7146 -0.2894 -2.6955
H -0.8523 3.8541 1.3927
H 0.4123 -3.1538 0.5693
H 0.6440 -2.8502 -2.1798
H -1.6043 3.2786 -0.0997
H -2.3342 -0.1868 0.0605
O 2.0437 -0.5846 -2.8416
C -1.6067 -0.7797 1.9694
N -0.3418 1.9058 0.8453
H 0.6612 2.5557 2.5535
H 1.9042 -0.5785 0.0251
H 1.9237 -2.9477 -0.3096
H -1.7817 -1.8511 0.1508
C -0.2268 -1.0315 -1.6552
H 1.0761 0.9210 2.0420
C -1.5425 -0.8294 0.4537
H 2.3306 -1.2683 -2.2343
O 0.1840 0.6619 -3.5128
C -0.6880 3.2716 0.4873
C -0.2281 -0.4056 -0.2287
H -1.2524 -0.9968 -2.0376
C -0.1384 1.1188 -0.3638
O -0.9790 -1.9540 2.4944
N 0.1544 -2.4375 -1.4008
H 1.7223 2.3097 1.1512
H -1.1261 0.1217 2.3486
C 0.8419 1.9205 1.6874
H 0.8308 1.3830 -0.8272
C 1.0046 -1.0881 0.3831
H -1.0710 -1.9375 3.4479
C 0.9316 -2.5190 -0.1481
H 1.0128 -1.0777 1.4688
H 0.8452 1.0395 -4.0976
H 0.1037 3.7639 -0.0993
H -2.6565 -0.7590 2.2741
H -0.9117 1.4205 -1.0735

Frequencies (harmonic, cm-1): 36, 49, 70, 79, 95, 99, 130, 159, 175, 227, 240, 243, 249, 263, 282, 304, 326, 333, 366, 408, 444, 474, 478, 505, 539, 583, 619, 660, 699, 733, 794, 840, 869, 881, 890, 914, 952, 982, 1006, 1020, 1025, 1033, 1051, 1063, 1074, 1087, 1113, 1121, 1139, 1150, 1171, 1193, 1200, 1221, 1253, 1264, 1267, 1281, 1303, 1305, 1318, 1344, 1362, 1374, 1384, 1395, 1423, 1425, 1442, 1444, 1448, 1466, 1477, 1490, 1491, 1498, 1504, 1511, 1519, 1537, 1540, 2893, 2936, 2941, 3011, 3017, 3019, 3030, 3036, 3061, 3076, 3079, 3081, 3085, 3096, 3125, 3136, 3149, 3562, 3847, 3854, 3867
Zero-point energy: 835.1 kJ/mol
Entropy at 298.15 K (vibrations below 60 cm^-1 counted as 60): 545.9 J/(mol K)
Rotational constants (GHz): 0.672, 0.525, 0.360

### CN(C)C[C@]1(O[C@H]2CC[C@H](Br)C2)CCCCO1, C13H24BrNO2

41
CN(C)C[C@]1(O[C@H]2CC[C@H](Br)C2)CCCCO1 C13H24BrNO2
C 2.6700 -1.3663 1.5402
C 1.2465 -1.8406 1.3325
C -2.4152 1.1748 0.2333
H -3.1825 0.6433 -0.3317
H -3.4550 1.1648 3.4424
H -1.5190 -0.8090 0.4106
H 0.9823 -2.2774 -2.0548
H -0.1928 -1.8207 -3.3049
H 1.1386 1.5784 -3.6103
H 2.1547 0.6105 2.2080
H -1.8614 -0.9191 2.7514
H 3.0144 -1.6837 2.5258
H 3.3149 -1.8353 0.7936
C 0.8993 0.5372 -3.8195
H -1.9042 1.8575 -0.4404
H 0.6029 -1.4510 2.1268
H -0.1308 0.4862 -4.2068
C 0.8342 -1.6650 -2.9373
H -4.0168 0.1065 2.1450
H 1.5269 -1.9839 -3.7149
C -3.0686 1.8794 1.4119
Br -4.7552 2.7263 0.9427
C 2.1298 0.5540 0.0566
C -1.8527 0.0992 2.3676
H 1.5707 0.1805 -4.5988
O 0.7364 -1.4338 0.0624
H -1.1140 0.6668 2.9354
C 0.7427 -0.0383 -0.1427
H 0.1362 1.3002 -1.6468
C -3.2181 0.7838 2.4516
H 2.0536 1.6381 -0.0309
N 1.0825 -0.2659 -2.6223
H 3.7502 0.5091 1.4750
O -0.0861 0.6072 0.8137
H 2.7501 0.1907 -0.7623
H 1.1766 -2.9261 1.3312
H -0.7971 -0.2005 -1.6461
C 2.7242 0.1492 1.3989
C 0.2180 0.2162 -1.5564
H -2.4461 2.6883 1.7872
C -1.4403 0.1686 0.8832

Frequencies (harmonic, cm-1): 12, 31, 39, 54, 84, 104, 135, 146, 167, 220, 224, 250, 258, 261, 279, 305, 318, 350, 373, 414, 430, 440, 460, 463, 509, 523, 578, 643, 672, 753, 768, 826, 837, 861, 872, 882, 897, 921, 939, 946, 967, 981, 982, 1004, 1013, 1059, 1068, 1075, 1078, 1112, 1113, 1125, 1131, 1140, 1161, 1169, 1185, 1200, 1203, 1225, 1243, 1245, 1263, 1271, 1290, 1298, 1310, 1321, 1325, 1329, 1349, 1353, 1359, 1376, 1390, 1397, 1407, 1408, 1422, 1442, 1466, 1479, 1481, 1487, 1489, 1492, 1496, 1499, 1503, 1509, 1512, 1513, 1522, 2934, 2938, 2954, 3026, 3036, 3044, 3054, 3056, 3056, 3058, 3075, 3081, 3084, 3086, 3087, 3093, 3102, 3110, 3114, 3115, 3123, 3126, 3137, 3166
Zero-point energy: 957.8 kJ/mol
Entropy at 298.15 K (vibrations below 60 cm^-1 counted as 60): 570.3 J/(mol K)
Rotational constants (GHz): 0.575, 0.167, 0.142

### CN(C)C[C@]1(O[C@@H]2CC[C@H](Br)C2)CCCCO1, C13H24BrNO2

41
CN(C)C[C@]1(O[C@@H]2CC[C@H](Br)C2)CCCCO1 C13H24BrNO2
Br 2.6368 -2.4512 -2.5657
H 2.0830 1.1969 -0.7423
H 0.8899 -2.5120 -4.2998
C 0.7939 -2.3361 -3.2342
H -3.5327 1.2974 2.3456
C -0.4002 -1.1550 -1.4551
H -1.4244 -0.7891 -1.4184
O -1.1515 -0.7158 1.0734
H 2.8870 3.1139 2.1779
C -0.3541 -2.6652 -1.1551
H 2.9950 1.4634 2.8174
C 0.1772 -0.9926 -2.8749
C -1.9570 2.0401 1.0456
H 0.8750 -0.1617 -2.9298
H 0.2986 0.8133 2.4789
H -0.6347 -0.8036 -3.5819
C -0.0875 -3.3367 -2.5022
C 0.8060 0.6023 1.5383
H -2.5243 2.8737 0.6320
H -1.5363 0.0568 2.9598
H -0.2926 2.2006 -0.3375
O 0.4018 -0.4197 -0.5356
H 3.2789 0.6887 0.4538
H -1.0161 -3.4292 -3.0739
H 3.1649 2.3994 -0.0171
C -2.0683 -0.2306 2.0463
C -0.2659 0.2457 0.5026
H -2.6989 -1.0838 2.2881
N 1.6147 1.7675 1.2215
C 2.3071 2.2233 2.4144
H -1.2610 -3.0158 -0.6696
C 2.5865 1.4960 0.1711
H -3.5291 0.6059 0.7235
C -1.0249 1.4642 -0.0130
C -2.8867 0.9416 1.5412
H -1.6153 1.1586 -0.8789
H -1.3712 2.4375 1.8786
H 0.4795 -2.8383 -0.4766
H 1.4124 -0.3044 1.6852
H 0.3594 -4.3245 -2.4224
H 1.5849 2.4786 3.1887

Frequencies (harmonic, cm-1): 5, 13, 38, 58, 69, 80, 150, 157, 196, 233, 247, 263, 275, 278, 294, 308, 324, 359, 379, 397, 405, 430, 488, 492, 516, 539, 570, 610, 652, 750, 758, 814, 827, 860, 875, 883, 915, 918, 933, 934, 950, 984, 990, 1016, 1033, 1056, 1064, 1069, 1081, 1095, 1113, 1113, 1124, 1127, 1156, 1159, 1193, 1194, 1207, 1231, 1236, 1252, 1254, 1262, 1269, 1308, 1311, 1317, 1319, 1323, 1329, 1346, 1355, 1370, 1386, 1396, 1412, 1415, 1421, 1444, 1467, 1470, 1472, 1484, 1486, 1489, 1491, 1498, 1502, 1505, 1509, 1520, 1523, 2940, 2952, 2960, 3003, 3025, 3033, 3035, 3038, 3050, 3072, 3081, 3083, 3085, 3086, 3090, 3096, 3103, 3119, 3120, 3120, 3132, 3137, 3140, 3158
Zero-point energy: 957.3 kJ/mol
Entropy at 298.15 K (vibrations below 60 cm^-1 counted as 60): 566.7 J/(mol K)
Rotational constants (GHz): 0.565, 0.218, 0.176

### CN(C)C[C@]1(O[C@@H]2CC[C@@H](Br)C2)CCCCO1, C13H24BrNO2

41
CN(C)C[C@]1(O[C@@H]2CC[C@@H](Br)C2)CCCCO1 C13H24BrNO2
C 1.5278 -0.3430 0.1770
H 3.8639 -2.0280 -1.4770
H 2.6748 2.0875 -0.7698
N 2.1376 -0.9644 -0.9875
H 4.0691 -0.8266 -0.1976
H 1.9407 1.8897 1.7535
H 0.9620 0.9402 -2.1545
C 1.2736 -1.9634 -1.5977
H 0.3618 -1.5018 -1.9633
C 1.0023 2.3509 1.4270
H -4.7510 -0.1732 1.3357
C 3.3953 -1.5806 -0.6020
C -3.8312 -0.7404 1.2453
C -2.2394 -1.9631 -0.0574
C 1.2744 3.3317 0.3037
H -2.7441 0.9584 0.5654
H 2.3088 0.2305 0.6742
Br -3.8368 -1.9153 2.8251
H 0.9961 -2.7564 -0.8842
H 2.0350 4.0441 0.6273
H 1.1820 -1.0939 0.9050
H -4.3970 -2.4292 -0.0332
C -2.5704 0.1064 1.2257
H 0.3616 3.8920 0.0903
C -3.7191 -1.5796 -0.0163
C 0.3646 0.6140 -0.1308
O -0.8122 -0.0686 -0.4749
C -1.4879 -0.7730 0.5683
H 3.2606 -2.3682 0.1563
H 1.7988 -2.4233 -2.4332
O 0.0613 1.3519 1.0512
H -3.9610 -0.9281 -0.8605
H -1.8766 -2.1535 -1.0644
H -0.7685 -1.1138 1.3094
H -0.2851 2.0378 -1.5411
C 1.7129 2.5769 -0.9445
H 1.8548 3.2617 -1.7803
H -2.0739 -2.8583 0.5403
H -2.2813 0.4887 2.1994
H 0.5601 2.8430 2.2907
C 0.6557 1.5403 -1.3005

Frequencies (harmonic, cm-1): 6, 27, 48, 56, 73, 119, 137, 156, 171, 218, 254, 259, 271, 291, 304, 315, 320, 351, 378, 395, 417, 440, 488, 499, 519, 548, 569, 610, 664, 718, 773, 828, 831, 859, 876, 884, 913, 922, 928, 944, 949, 968, 989, 1005, 1033, 1060, 1064, 1069, 1083, 1088, 1093, 1120, 1124, 1127, 1157, 1167, 1190, 1204, 1211, 1222, 1234, 1248, 1250, 1265, 1270, 1300, 1309, 1315, 1318, 1326, 1328, 1351, 1356, 1371, 1386, 1396, 1406, 1414, 1420, 1444, 1469, 1471, 1474, 1482, 1485, 1489, 1492, 1496, 1502, 1506, 1510, 1521, 1523, 2932, 2939, 2950, 3006, 3034, 3036, 3038, 3056, 3057, 3072, 3073, 3085, 3087, 3091, 3096, 3099, 3105, 3122, 3122, 3126, 3132, 3141, 3146, 3153
Zero-point energy: 957.8 kJ/mol
Entropy at 298.15 K (vibrations below 60 cm^-1 counted as 60): 565.4 J/(mol K)
Rotational constants (GHz): 0.608, 0.181, 0.160